# Enthalpies of homolysis, computed (isolated molecules, 298.15 K, some bonds left out, machine-learned potential, ±0.5 kcal/mol)

## O=CC(Cc1ccc(C(F)(F)F)cc1)C1CO1

| bond | radicals formed | enthalpy of homolysis (kcal/mol) |
| --- | --- | --- |
| C-C | [CH]=O + FC(F)(F)c1ccc(C[CH]C2CO2)cc1 | 80.1 |
| C-C | O=C[CH]C1CO1 + [CH2]c1ccc(C(F)(F)F)cc1 | 67.2 |
| C-C | [CH2]C(C=O)C1CO1 + FC(F)(F)c1cc[c]cc1 | 104.2 |
| C-C | O=CC(Cc1cc[c]cc1)C1CO1 + F[C](F)F | 110.8 |
| C-F | O=CC(Cc1ccc([C](F)F)cc1)C1CO1 + [F] | 119.3 |
| C-C | O=C[CH]Cc1ccc(C(F)(F)F)cc1 + [CH]1CO1 | 85.9 |
| C-H | O=[C]C(Cc1ccc(C(F)(F)F)cc1)C1CO1 + [H] | 89.8 |
| C-H | O=C[C](Cc1ccc(C(F)(F)F)cc1)C1CO1 + [H] | 86.0 |
| C-H | O=CC([CH]c1ccc(C(F)(F)F)cc1)C1CO1 + [H] | 90.1 |
| C-H | O=CC(Cc1[c]cc(C(F)(F)F)cc1)C1CO1 + [H] | 113.2 |
| C-H | O=CC(Cc1c[c]c(C(F)(F)F)cc1)C1CO1 + [H] | 114.1 |
| C-H | O=CC(Cc1ccc(C(F)(F)F)cc1)[C]1CO1 + [H] | 103.1 |
| C-H | O=CC(Cc1ccc(C(F)(F)F)cc1)C1[CH]O1 + [H] | 104.8 |

## CCC1CCCC(N(C)C)N1

| bond | radicals formed | enthalpy of homolysis (kcal/mol) |
| --- | --- | --- |
| C-C | [CH3] + [CH2]C1CCCC(N(C)C)N1 | 90.4 |
| C-C | [CH2]C + CN(C)C1CCC[CH]N1 | 82.0 |
| C-N | CCC1CCC[CH]N1 + C[N]C | 74.4 |
| C-H | [CH2]CC1CCCC(N(C)C)N1 + [H] | 101.0 |
| C-H | C[CH]C1CCCC(N(C)C)N1 + [H] | 99.4 |
| C-H | CC[C]1CCCC(N(C)C)N1 + [H] | 91.2 |
| C-H | CCC1[CH]CCC(N(C)C)N1 + [H] | 100.6 |
| C-H | CCC1C[CH]CC(N(C)C)N1 + [H] | 98.6 |
| C-H | CCC1CC[CH]C(N(C)C)N1 + [H] | 100.1 |
| C-H | CCC1CCC[C](N(C)C)N1 + [H] | 90.8 |
| C-H | [CH2]N(C)C1CCCC(CC)N1 + [H] | 93.2 |
| N-H | CCC1CCCC(N(C)C)[N]1 + [H] | 94.1 |

## CC(=O)c1ncsn1

| bond | radicals formed | enthalpy of homolysis (kcal/mol) |
| --- | --- | --- |
| C-C | [CH3] + O=[C]c1ncsn1 | 88.4 |
| C-C | C[C]=O + [c]1ncsn1 | 96.2 |
| C-H | [CH2]C(=O)c1ncsn1 + [H] | 95.7 |
| C-H | CC(=O)c1n[c]sn1 + [H] | 112.5 |

## N#Cc1ccc2cc(Br)oc2c1

| bond | radicals formed | enthalpy of homolysis (kcal/mol) |
| --- | --- | --- |
| C-C | [C]#N + Brc1cc2cc[c]cc2o1 | 133.8 |
| C-Br | N#Cc1ccc2c[c]oc2c1 + [Br] | 86.0 |
| C-H | N#Cc1[c]cc2cc(Br)oc2c1 + [H] | 115.1 |
| C-H | N#Cc1c[c]c2cc(Br)oc2c1 + [H] | 114.4 |
| C-H | N#Cc1ccc2[c]c(Br)oc2c1 + [H] | 121.7 |
| C-H | N#Cc1[c]c2oc(Br)cc2cc1 + [H] | 117.2 |

## CN(C)CC(=O)Cl

| bond | radicals formed | enthalpy of homolysis (kcal/mol) |
| --- | --- | --- |
| C-N | [CH3] + C[N]CC(=O)Cl | 81.5 |
| C-N | C[N]C + [CH2]C(=O)Cl | 75.0 |
| C-C | [CH2]N(C)C + O=[C]Cl | 78.3 |
| C-Cl | CN(C)C[C]=O + [Cl] | 83.4 |
| C-H | [CH2]N(C)CC(=O)Cl + [H] | 93.0 |
| C-H | CN(C)[CH]C(=O)Cl + [H] | 78.0 |

## CSC1CCN(C(C)C)CC1

| bond | radicals formed | enthalpy of homolysis (kcal/mol) |
| --- | --- | --- |
| C-S | [CH3] + CC(C)N1CCC([S])CC1 | 73.4 |
| C-S | C[S] + CC(C)N1CC[CH]CC1 | 72.8 |
| C-N | CSC1CC[N]CC1 + C[CH]C | 78.9 |
| C-C | C[CH]N1CCC(SC)CC1 + [CH3] | 81.0 |
| C-H | [CH2]SC1CCN(C(C)C)CC1 + [H] | 93.3 |
| C-H | CS[C]1CCN(C(C)C)CC1 + [H] | 92.6 |
| C-H | CSC1[CH]CN(C(C)C)CC1 + [H] | 100.6 |
| C-H | CSC1C[CH]N(C(C)C)CC1 + [H] | 91.0 |
| C-H | CSC1CCN([C](C)C)CC1 + [H] | 94.2 |
| C-H | [CH2]C(C)N1CCC(SC)CC1 + [H] | 101.2 |